Conformers, computed (isolated molecules, atoms numbered as in the SMILES, hydrogens last, ±0.4 kJ/mol):

**C1CC[C@]23CNCS[C@@H]2OC[C@H]3C1**

conformer: shape, ΔE (kJ/mol)
1: C5 on C4 axial; C9 on C4 equatorial; C11 on C12 equatorial; C3 on C4 axial; C12 on C4 equatorial; O10 on C9 equatorial, 0.0
2: differs in other angles, 9.2
3: C5 on C4 axial; C9 on C4 equatorial; C11 on C12 equatorial; C3 on C4 axial; C12 on C4 equatorial; O10 on C9 equatorial, 12.1
4: differs in other angles, 21.2

**C1CC[C@]23CNCS[C@@H]2OC[C@@H]3C1**

1: C5 on C4 axial; C9 on C4 equatorial; C11 on C12 axial; C3 on C4 axial; C12 on C4 equatorial; O10 on C9 equatorial, 0.0
2: differs in other angles, 18.3
3: differs in other angles, 30.1

**NS(=O)(=O)c1cccc(C(=O)c2ncno2)c1**

1: H18-N1-S2-O3 130°; N1-S2-C5-C6 -100°; C8-C9-C10-O11 -10°; C9-C10-C12-N13 -21°, 0.0
2: H18-N1-S2-O3 -131°; N1-S2-C5-C6 91°; C8-C9-C10-O11 -12°; C9-C10-C12-N13 -18°, 0.9
3: H18-N1-S2-O3 127°; N1-S2-C5-C6 94°; C8-C9-C10-O11 -168°; C9-C10-C12-N13 15°, 1.6
4: H18-N1-S2-O3 -124°; N1-S2-C5-C6 -87°; C8-C9-C10-O11 165°; C9-C10-C12-N13 -16°, 1.6
5: H18-N1-S2-O3 1°; N1-S2-C5-C6 -100°; C8-C9-C10-O11 -171°; C9-C10-C12-N13 19°, 2.0

**C=CCC(C)(C)C=C**

1: C1-C2-C3-C4 -121°; C2-C3-C4-C5 60°; C3-C4-C7-C8 122°, 0.0
2: C1-C2-C3-C4 -115°; C2-C3-C4-C5 -59°; C3-C4-C7-C8 -119°, 2.7
3: C1-C2-C3-C4 114°; C2-C3-C4-C5 -61°; C3-C4-C7-C8 -119°, 2.7
4: C1-C2-C3-C4 -115°; C2-C3-C4-C5 62°; C3-C4-C7-C8 -115°, 3.0
5: C1-C2-C3-C4 -115°; C2-C3-C4-C5 -176°; C3-C4-C7-C8 118°, 3.1

**CC(=O)C[C@@H]1CC[C@@H](O)CC1**

1: C1-C2-C4-C5 -170°; C2-C4-C5-C6 -168°; C7-C8-O9-H23 176°; C4 on C5 equatorial; O9 on C8 equatorial, 0.0
2: C1-C2-C4-C5 165°; C2-C4-C5-C6 -70°; C7-C8-O9-H23 177°; C4 on C5 equatorial; O9 on C8 equatorial, 0.5
3: C1-C2-C4-C5 -68°; C2-C4-C5-C6 -58°; C7-C8-O9-H23 -56°; C4 on C5 equatorial; O9 on C8 equatorial, 3.2
4: C1-C2-C4-C5 -69°; C2-C4-C5-C6 -58°; C7-C8-O9-H23 62°; C4 on C5 equatorial; O9 on C8 equatorial, 4.9
5: C1-C2-C4-C5 -178°; C2-C4-C5-C6 63°; C7-C8-O9-H23 179°; C4 on C5 equatorial; O9 on C8 equatorial, 6.0

**COc1ccc([C@@H]2C=C[C@@H](C(F)(F)F)C=C2)cc1**

1: C1-O2-C3-C4 0°; C5-C6-C7-C8 -117°; C9-C10-C11-F12 -177°, 0.0
2: C1-O2-C3-C4 180°; C5-C6-C7-C8 -118°; C9-C10-C11-F12 63°, 0.5